**Electron affinities of radicals, calculated (gas phase, 298.15 K, ±0.03 eV)**

radical,anion,electron affinity (eV)
C#Cc1cccc(C(=O)N[CH]C=O)c1,C#Cc1cccc(C(=O)N[CH-]C=O)c1,2.105
C#Cc1cccc(C(=O)NCNC([CH2])=O)c1,C#Cc1cccc(C(=O)NCNC([CH2-])=O)c1,2.125
C#Cc1cccc(C(=O)NCOC([CH2])=O)c1,C#Cc1cccc(C(=O)NCOC([CH2-])=O)c1,2.305
C#Cc1cccc(C(=O)[N]CCC)c1,C#Cc1cccc(C(=O)[N-]CCC)c1,3.036
C#Cc1cccc(C(=O)[N]CC2CC2)c1,C#Cc1cccc(C(=O)[N-]CC2CC2)c1,3.108
C#Cc1cccc(C(=O)[N]CN(C)C)c1,C#Cc1cccc(C(=O)[N-]CN(C)C)c1,3.119
C#Cc1cccc(C(=O)[N]COC(C)=O)c1,C#Cc1cccc(C(=O)[N-]COC(C)=O)c1,3.371
[C]#Cc1cccc(C(=O)NCC2CC2)c1,[C-]#Cc1cccc(C(=O)NCC2CC2)c1,3.406
[C]#Cc1cccc(C(=O)NCCC)c1,[C-]#Cc1cccc(C(=O)NCCC)c1,3.412
[C]#Cc1cccc(C(=O)NCOC(C)=O)c1,[C-]#Cc1cccc(C(=O)NCOC(C)=O)c1,3.446
[C]#Cc1cccc(C(=O)NCN(C)C)c1,[C-]#Cc1cccc(C(=O)NCN(C)C)c1,3.453
[C]#Cc1cccc(C(=O)NCC=O)c1,[C-]#Cc1cccc(C(=O)NCC=O)c1,3.478
C#Cc1cccc(C(=O)[N]CC=O)c1,C#Cc1cccc(C(=O)[N-]CC=O)c1,3.482
[C]#Cc1cccc(C(=O)NCNC(C)=O)c1,[C-]#Cc1cccc(C(=O)NCNC(C)=O)c1,3.484
C#Cc1cccc(C(=O)[N]CNC(C)=O)c1,C#Cc1cccc(C(=O)[N-]CNC(C)=O)c1,3.531